Relaxed molecules: computed positions (Å); atoms in no particular order

24
C11H12O
C 0.230 -1.283 -0.605
C 3.171 -4.253 -3.311
H 0.131 2.998 1.576
C -1.887 1.106 1.454
C 1.211 -3.095 -1.917
C -0.809 3.298 2.021
C -1.905 2.318 2.036
H -1.772 -1.267 0.223
H 1.146 -0.713 -0.698
H -2.789 2.632 2.577
C -0.857 -0.691 0.134
H -2.134 5.058 2.089
C 0.151 -2.501 -1.182
H -2.775 0.491 1.541
C -0.789 0.528 0.709
H 0.130 1.092 0.611
H -0.393 5.432 1.626
H 4.142 -3.903 -2.968
H -0.766 -3.071 -1.090
H 3.138 -5.334 -3.197
O -0.649 4.061 3.230
C -1.100 4.735 2.059
C 2.098 -3.623 -2.549
H 3.079 -4.018 -4.370

SMILES: CC#C/C=C/C=C/C=C\[C@H]1CO1


16
C6H9F
F -1.940 2.547 -0.268
C 0.801 -0.706 -0.161
H 0.011 1.186 0.648
H 0.511 -0.820 2.032
C -0.305 0.234 0.249
H 2.523 0.328 -0.937
C -2.295 1.338 -0.744
H -3.214 1.368 -1.308
H -0.697 -1.795 1.075
H -1.925 -0.669 -0.939
H 2.909 -1.091 0.041
C -1.559 0.258 -0.518
H 0.573 -1.338 -1.010
H 2.358 0.391 0.817
C 2.228 -0.245 -0.059
C 0.020 -0.986 1.084

SMILES: C[C@H]1C[C@@H]1/C=C\F